**Reaction enthalpies from bond strengths (calculated, isolated molecules, 298.15 K, bond dissociation enthalpies in kJ/mol, ±2 kJ/mol)**

CCCCC(C)C1CC1 + BrBr -> CBr + CCCCC(Br)C1CC1: ΔH -34 kJ/mol
  broken: C-C in CCCCC(C)C1CC1 363, Br-Br in BrBr 192
  formed: C-Br in CBr 294, C-Br in CCCCC(Br)C1CC1 295